# Bond dissociation enthalpy by substituent (calculated, gas phase, 298.15 K, ±0.03 eV)

substituent	molecule	product	bond dissociation enthalpy (eV)
fluoro	O=CC(F)NC(=O)c1ccccc1	[NH]C(F)C=O + O=[C]c1ccccc1	4.169
methylthio	CSC(C=O)NC(=O)c1ccccc1	CSC([NH])C=O + O=[C]c1ccccc1	4.183
mercapto	O=CC(S)NC(=O)c1ccccc1	[NH]C(S)C=O + O=[C]c1ccccc1	4.197
methoxy	COC(C=O)NC(=O)c1ccccc1	COC([NH])C=O + O=[C]c1ccccc1	4.203
hydroxy	O=CC(O)NC(=O)c1ccccc1	[NH]C(O)C=O + O=[C]c1ccccc1	4.205
H	O=CCNC(=O)c1ccccc1	[NH]CC=O + O=[C]c1ccccc1	4.218
carbamoyl	NC(=O)C(C=O)NC(=O)c1ccccc1	[NH]C(C=O)C(N)=O + O=[C]c1ccccc1	4.221
bromo	O=CC(Br)NC(=O)c1ccccc1	[NH]C(Br)C=O + O=[C]c1ccccc1	4.244
aminomethyl	NCC(C=O)NC(=O)c1ccccc1	[NH]C(C=O)CN + O=[C]c1ccccc1	4.246
vinyl	C=CC(C=O)NC(=O)c1ccccc1	C=CC([NH])C=O + O=[C]c1ccccc1	4.249
phenyl	O=CC(NC(=O)c1ccccc1)c1ccccc1	[NH]C(C=O)c1ccccc1 + O=[C]c1ccccc1	4.256
formyl	O=CC(C=O)NC(=O)c1ccccc1	[NH]C(C=O)C=O + O=[C]c1ccccc1	4.257
tert-butyl	CC(C)(C)C(C=O)NC(=O)c1ccccc1	CC(C)(C)C([NH])C=O + O=[C]c1ccccc1	4.259
ethyl	CCC(C=O)NC(=O)c1ccccc1	CCC([NH])C=O + O=[C]c1ccccc1	4.262
cyclopropyl	O=CC(NC(=O)c1ccccc1)C1CC1	[NH]C(C=O)C1CC1 + O=[C]c1ccccc1	4.263
acetyl	CC(=O)C(C=O)NC(=O)c1ccccc1	CC(=O)C([NH])C=O + O=[C]c1ccccc1	4.265
chloro	O=CC(Cl)NC(=O)c1ccccc1	[NH]C(Cl)C=O + O=[C]c1ccccc1	4.270
carboxy	O=CC(NC(=O)c1ccccc1)C(=O)O	[NH]C(C=O)C(=O)O + O=[C]c1ccccc1	4.274
nitro	O=CC(NC(=O)c1ccccc1)[N+](=O)[O-]	[NH]C(C=O)[N+](=O)[O-] + O=[C]c1ccccc1	4.292
methylsulfonyl	CS(=O)(=O)C(C=O)NC(=O)c1ccccc1	CS(=O)(=O)C([NH])C=O + O=[C]c1ccccc1	4.294

substituent	molecule	product	bond dissociation enthalpy (eV)
carbamoyl	NC(=O)CC(O)COP(=O)(O)O	NC(=O)CC(O)[CH]OP(=O)(O)O + [H]	4.232
methylthio	CSCC(O)COP(=O)(O)O	CSCC(O)[CH]OP(=O)(O)O + [H]	4.273
benzyl	O=P(O)(O)OCC(O)CCc1ccccc1	O=P(O)(O)O[CH]C(O)CCc1ccccc1 + [H]	4.306
tert-butyl	CC(C)(C)CC(O)COP(=O)(O)O	CC(C)(C)CC(O)[CH]OP(=O)(O)O + [H]	4.327
trifluoromethyl	O=P(O)(O)OCC(O)CC(F)(F)F	O=P(O)(O)O[CH]C(O)CC(F)(F)F + [H]	4.329
nitro	O=[N+]([O-])CC(O)COP(=O)(O)O	O=[N+]([O-])CC(O)[CH]OP(=O)(O)O + [H]	4.336
H	CC(O)COP(=O)(O)O	CC(O)[CH]OP(=O)(O)O + [H]	4.337
cyano	N#CCC(O)COP(=O)(O)O	N#CCC(O)[CH]OP(=O)(O)O + [H]	4.355